Calculated bond strengths (isolated molecules, 298.15 K, from a machine-learned potential, ±0.5 kcal/mol):

CC(CC1CC1)C[N+](=O)[O-]:

bond	radicals formed	bond dissociation enthalpy (kcal/mol)
C-C	[CH3] + O=[N+]([O-])C[CH]CC1CC1	88.8
C-C	C[CH]C[N+](=O)[O-] + [CH2]C1CC1	85.7
C-C	[CH2]C(C)C[N+](=O)[O-] + [CH]1CC1	99.0
C-C	C[CH]CC1CC1 + [CH2][N+](=O)[O-]	90.1
C-H	[CH2]C(CC1CC1)C[N+](=O)[O-] + [H]	102.1
C-H	C[C](CC1CC1)C[N+](=O)[O-] + [H]	96.6
C-H	CC([CH]C1CC1)C[N+](=O)[O-] + [H]	96.5
C-H	CC(C[C]1CC1)C[N+](=O)[O-] + [H]	105.8
C-H	CC(CC1[CH]C1)C[N+](=O)[O-] + [H]	108.8
C-H	CC([CH][N+](=O)[O-])CC1CC1 + [H]	97.4
C-N	[CH2]C(C)CC1CC1 + O=[N+][O-]	63.2

Cc1nncc(CO)n1:

bond	radicals formed	bond dissociation enthalpy (kcal/mol)
C-C	[CH3] + OCc1cnn[c]n1	105.2
C-C	Cc1n[c]cnn1 + [CH2]O	95.1
C-O	[CH2]c1cnnc(C)n1 + [OH]	84.1
C-H	[CH2]c1nncc(CO)n1 + [H]	92.8
C-H	Cc1nn[c]c(CO)n1 + [H]	108.6
C-H	Cc1nncc([CH]O)n1 + [H]	78.0
O-H	Cc1nncc(C[O])n1 + [H]	107.0

COC(=O)c1ncc(S(C)(=O)=O)cn1:

bond	radicals formed	bond dissociation enthalpy (kcal/mol)
C-O	[CH3] + CS(=O)(=O)c1cnc(C([O])=O)nc1	87.3
C-O	C[O] + CS(=O)(=O)c1cnc([C]=O)nc1	98.3
C-C	CO[C]=O + CS(=O)(=O)c1cn[c]nc1	97.3
C-S	COC(=O)c1nc[c]cn1 + C[S](=O)=O	80.9
C-S	COC(=O)c1ncc([S](=O)=O)cn1 + [CH3]	72.9
C-H	[CH2]OC(=O)c1ncc(S(C)(=O)=O)cn1 + [H]	99.3
C-H	COC(=O)c1n[c]c(S(C)(=O)=O)cn1 + [H]	107.9
C-H	[CH2]S(=O)(=O)c1cnc(C(=O)OC)nc1 + [H]	104.3

COC(=O)CC(C)CC(=O)OC:

bond	radicals formed	bond dissociation enthalpy (kcal/mol)
C-O	[CH3] + COC(=O)CC(C)CC([O])=O	87.5
C-O	C[O] + COC(=O)CC(C)C[C]=O	100.3
C-C	CO[C]=O + [CH2]C(C)CC(=O)OC	94.2
C-C	[CH2]C(=O)OC + C[CH]CC(=O)OC	85.2
C-C	COC(=O)C[CH]CC(=O)OC + [CH3]	89.4
C-H	[CH2]OC(=O)CC(C)CC(=O)OC + [H]	99.4
C-H	COC(=O)[CH]C(C)CC(=O)OC + [H]	95.4
C-H	COC(=O)C[C](C)CC(=O)OC + [H]	97.8
C-H	[CH2]C(CC(=O)OC)CC(=O)OC + [H]	102.2

CCCNCCl:

bond	radicals formed	bond dissociation enthalpy (kcal/mol)
C-C	[CH3] + [CH2]CNCCl	89.7
C-C	[CH2]C + [CH2]NCCl	83.5
C-N	[CH2]CC + [NH]CCl	87.1
C-N	CCC[NH] + [CH2]Cl	86.3
C-Cl	[CH2]NCCC + [Cl]	82.1
C-H	[CH2]CCNCCl + [H]	101.5
C-H	C[CH]CNCCl + [H]	98.9
C-H	CC[CH]NCCl + [H]	93.8
N-H	CCC[N]CCl + [H]	99.0
C-H	CCCN[CH]Cl + [H]	96.6

COC(=O)CC(Cl)C=O:

bond	radicals formed	bond dissociation enthalpy (kcal/mol)
C-O	[CH3] + [O]C(=O)CC(Cl)C=O	89.8
C-O	C[O] + O=[C]CC(Cl)C=O	101.6
C-C	CO[C]=O + [CH2]C(Cl)C=O	93.8
C-C	[CH2]C(=O)OC + O=C[CH]Cl	76.0
C-Cl	COC(=O)C[CH]C=O + [Cl]	73.9
C-C	COC(=O)C[CH]Cl + [CH]=O	80.3
C-H	[CH2]OC(=O)CC(Cl)C=O + [H]	100.0
C-H	COC(=O)[CH]C(Cl)C=O + [H]	97.2
C-H	COC(=O)C[C](Cl)C=O + [H]	87.5
C-H	COC(=O)CC(Cl)[C]=O + [H]	92.5